Calculated positions (Å) and forces (eV/Å, ±0.009), distorted molecules. Atoms in the order of the SMILES, hydrogens last

## C=CC(CBr)(OC)OC

Energy above the relaxed shape: 0.38 eV

atom x y z Fx Fy Fz
C1 -1.28 -0.96 1.87 0.66 -2.33 1.06
C2 -0.34 -1.27 0.98 -0.56 2.22 -0.19
C3 0.04 -0.32 -0.17 -0.47 -2.21 -1.39
C4 -0.19 -1.12 -1.56 1.19 0.00 2.57
Br5 -2.01 -1.51 -1.90 -0.56 -0.13 -0.09
O6 1.42 -0.05 -0.21 -0.46 -0.16 0.01
C7 1.86 0.64 0.94 1.80 -1.57 0.61
O8 -0.72 0.81 -0.10 -0.60 0.38 1.31
C9 -0.60 1.72 -1.14 0.06 0.92 -1.21
H10 -1.52 -1.68 2.70 0.32 0.78 -0.99
H11 -1.84 -0.07 1.86 -0.60 1.08 -0.30
H12 0.27 -2.12 1.04 0.41 -0.96 0.06
H13 0.39 -2.05 -1.45 -0.38 0.20 -0.25
H14 0.20 -0.54 -2.34 0.38 0.63 -1.04
H15 2.96 0.77 0.77 -0.86 0.26 0.26
H16 1.35 1.56 1.08 -0.42 1.10 0.05
H17 1.75 0.03 1.88 -0.04 0.40 -0.81
H18 -1.12 1.36 -2.03 0.15 -0.11 -0.11
H19 -1.08 2.66 -0.89 0.08 -0.35 0.39
H20 0.44 1.94 -1.39 -0.11 -0.17 0.04

Bond to hydrogen, length, relaxed length, force on H away from its neighbour:
C1–H10 1.12 1.08 -1.30
C1–H11 1.05 1.08 1.24
C2–H12 1.05 1.08 1.02
C4–H13 1.10 1.08 -0.39
C4–H14 1.05 1.09 1.26
C7–H15 1.12 1.08 -0.85
C7–H16 1.06 1.09 1.16
C7–H17 1.13 1.09 -0.89
C9–H18 1.09 1.09 0.05
C9–H19 1.08 1.08 -0.25
C9–H20 1.09 1.10 -0.15

## CS[C@](N)(O)CC1CCC1

Energy above the relaxed shape: 4.28 eV

atom x y z Fx Fy Fz
C1 -2.32 -0.12 -2.23 1.59 -3.87 7.97
S2 -0.67 0.38 -2.33 2.25 0.30 -0.69
C3 0.21 -0.94 -1.38 2.57 4.32 2.94
N4 1.72 -0.54 -1.39 -8.23 9.07 -10.29
O5 0.02 -2.15 -1.85 -1.78 -3.13 5.72
C6 -0.18 -0.87 0.10 0.33 0.37 0.49
C7 0.00 0.50 0.86 1.22 -2.11 -2.64
C8 -0.27 0.46 2.35 -5.31 5.30 -1.05
C9 0.78 1.51 2.54 3.57 2.20 1.88
C10 1.48 0.96 1.14 -2.63 3.67 1.12
H11 -2.46 -1.19 -2.24 0.08 -0.08 -1.01
H12 -2.67 0.04 -1.08 0.35 0.29 -2.55
H13 -2.86 0.40 -2.83 -3.59 3.08 -3.87
H14 2.11 -1.13 -0.93 6.33 -9.54 7.20
H15 1.97 -0.66 -2.43 0.00 0.28 2.17
H16 0.13 -2.07 -2.70 0.86 -0.08 -7.48
H17 0.40 -1.66 0.61 -0.48 0.29 -0.13
H18 -1.24 -1.09 0.13 -0.34 -0.49 0.31
H19 -0.53 1.22 0.22 -0.03 0.21 0.89
H20 -0.09 -0.39 2.84 0.63 -3.09 1.40
H21 -1.47 0.87 2.62 3.26 -1.42 -0.48
H22 0.48 2.67 2.45 0.32 -2.78 0.06
H23 1.47 1.44 3.59 -1.81 0.14 -2.83
H24 2.09 0.16 1.33 1.61 -2.08 0.53
H25 2.01 1.73 0.52 -0.79 -0.85 0.35

Bond to hydrogen, length, relaxed length, force on H away from its neighbour:
C1–H11 1.08 1.08 0.08
C1–H12 1.21 1.09 -2.48
C1–H13 0.96 1.10 6.11
N4–H14 0.84 1.01 13.52
N4–H15 1.08 1.01 -2.13
O5–H16 0.86 0.96 7.49
C6–H17 1.10 1.09 -0.52
C6–H18 1.08 1.09 0.44
C7–H19 1.10 1.09 -0.37
C8–H20 1.00 1.09 3.43
C8–H21 1.30 1.09 -3.57
C9–H22 1.20 1.09 -2.77
C9–H23 1.26 1.08 -3.36
C10–H24 1.02 1.09 2.68
C10–H25 1.12 1.09 -1.15

## C#CCC[C@H](O)[C@@H](O)C1CC1

Energy above the relaxed shape: 0.60 eV

atom x y z Fx Fy Fz
C1 -1.39 0.99 -3.64 -0.38 0.52 -0.25
C2 -0.94 -0.05 -3.25 0.08 0.05 -0.03
C3 -0.36 -1.29 -2.76 0.51 1.42 2.51
C4 -0.50 -1.40 -1.16 -0.12 0.92 -2.46
C5 0.29 -0.32 -0.49 1.13 0.77 1.19
O6 1.71 -0.45 -0.73 -1.00 0.89 -0.73
C7 0.08 -0.32 1.06 0.01 -0.94 -1.64
O8 0.63 -1.58 1.49 -0.73 0.16 -2.65
C9 0.74 0.80 1.74 -1.95 -0.22 -0.04
C10 -0.09 2.03 1.94 3.72 1.46 0.76
C11 0.22 1.14 3.08 1.56 0.65 2.37
H12 -1.84 1.89 -4.02 0.24 -0.38 0.19
H13 -0.85 -2.10 -3.17 -0.87 -1.67 -0.95
H14 0.69 -1.32 -3.01 0.23 -0.11 -0.06
H15 -1.55 -1.27 -0.92 -0.39 0.00 0.11
H16 -0.21 -2.37 -0.88 0.44 -0.92 0.48
H17 0.00 0.68 -0.87 0.24 -0.73 0.15
H18 2.03 -1.21 -0.26 0.05 -0.69 0.53
H19 -1.02 -0.27 1.19 0.26 -0.16 0.37
H20 0.73 -1.53 2.40 0.31 0.10 2.69
H21 1.76 0.90 1.57 1.51 0.22 -0.33
H22 -1.04 2.08 1.60 -2.94 -0.09 -1.15
H23 0.46 2.99 1.88 -0.47 -0.72 0.12
H24 1.03 1.47 3.83 -1.49 -0.39 -1.08
H25 -0.59 0.59 3.53 0.07 -0.16 -0.12

Bond to hydrogen, length, relaxed length, force on H away from its neighbour:
C1–H12 1.08 1.06 -0.49
C3–H13 1.03 1.09 2.10
C3–H14 1.08 1.09 0.24
C4–H15 1.08 1.09 0.40
C4–H16 1.05 1.09 1.10
C5–H17 1.11 1.10 -0.77
O6–H18 0.95 0.96 0.83
C7–H19 1.11 1.10 -0.22
O8–H20 0.92 0.95 2.71
C9–H21 1.04 1.09 1.56
C10–H22 1.01 1.08 3.15
C10–H23 1.11 1.08 -0.86
C11–H24 1.15 1.08 -1.86
C11–H25 1.08 1.08 -0.02

## CC(=O)NCOC(=S)CCN

Energy above the relaxed shape: 5.52 eV

atom x y z Fx Fy Fz
C1 1.05 -1.94 -1.96 11.37 3.04 5.30
C2 1.20 -0.42 -1.82 -8.69 -5.64 -1.47
O3 2.14 0.16 -1.56 4.61 3.88 1.22
N4 -0.24 0.09 -1.97 14.85 8.85 -0.83
C5 -0.27 1.38 -1.46 -6.74 2.08 -3.47
O6 -0.32 1.71 -0.12 -1.30 -2.46 0.72
C7 -1.33 1.00 0.51 5.26 4.32 4.29
S8 -2.61 0.37 -0.02 -4.19 -2.39 -2.21
C9 -1.00 1.13 2.01 4.00 -1.27 -1.67
C10 -0.35 -0.23 2.46 -4.74 1.43 -0.45
N11 0.63 -0.61 1.56 0.53 -2.27 -0.65
H12 0.53 -2.25 -2.66 -5.35 -3.18 -6.89
H13 0.98 -2.40 -1.04 -1.25 -0.55 1.87
H14 2.31 -2.33 -2.08 -3.56 1.02 -0.48
H15 -0.82 -0.52 -1.87 -9.19 -8.78 1.89
H16 0.36 2.08 -1.82 3.26 1.16 -1.62
H17 -1.24 1.81 -2.11 1.49 -0.55 2.25
H18 -1.84 1.37 2.51 -2.72 0.56 1.92
H19 -0.17 1.85 2.28 -1.22 -0.24 -0.99
H20 -1.23 -0.97 2.47 1.44 0.65 0.05
H21 -0.08 -0.02 3.46 0.75 -0.19 1.58
H22 1.31 0.03 1.24 0.51 0.94 0.14
H23 1.05 -1.40 2.01 0.86 -0.42 -0.52

Bond to hydrogen, length, relaxed length, force on H away from its neighbour:
C1–H12 0.93 1.09 9.28
C1–H13 1.03 1.09 2.00
C1–H14 1.32 1.08 -3.64
N4–H15 0.85 1.01 12.83
C5–H16 1.01 1.08 3.42
C5–H17 1.24 1.09 -2.53
C9–H18 1.01 1.08 3.36
C9–H19 1.13 1.09 -1.28
C10–H20 1.15 1.08 -1.52
C10–H21 1.06 1.10 1.65
N11–H22 0.99 1.02 0.92
N11–H23 1.00 1.01 0.46

## CC(=O)OC(=O)CCC(=O)B(O)O

Energy above the relaxed shape: 0.99 eV

atom x y z Fx Fy Fz
C1 1.28 0.67 -2.63 -0.01 -0.02 -0.02
C2 0.79 2.00 -2.16 0.02 0.06 -0.03
O3 0.98 3.05 -2.69 -0.01 -0.04 0.02
O4 0.13 2.02 -0.92 0.00 0.00 0.01
C5 -0.76 1.05 -0.59 0.05 -0.07 -0.08
O6 -1.25 0.29 -1.38 0.02 0.05 0.05
C7 -1.04 1.06 0.89 -0.08 -0.01 0.36
C8 0.16 0.46 1.64 -0.86 -0.05 3.48
C9 0.42 -0.95 1.17 -0.10 -0.08 0.29
O10 1.36 -1.20 0.43 -0.01 0.12 0.04
B11 -0.56 -2.17 1.56 -0.01 0.02 0.00
O12 -0.28 -3.39 1.06 0.01 0.01 -0.01
O13 -1.62 -1.93 2.37 -0.02 -0.02 0.01
H14 0.48 0.16 -3.17 0.00 0.00 0.00
H15 2.12 0.84 -3.30 0.00 0.00 0.00
H16 1.57 0.04 -1.79 0.01 0.00 0.01
H17 -1.19 2.08 1.22 0.00 -0.02 -0.02
H18 -1.94 0.48 1.07 0.02 0.01 -0.01
H19 1.06 1.06 1.47 -0.01 0.04 0.26
H20 -0.15 0.44 3.03 1.00 0.01 -4.35
H21 0.50 -3.34 0.50 -0.01 -0.01 0.00
H22 -2.14 -2.72 2.55 0.00 0.00 -0.01

Bond to hydrogen, length, relaxed length, force on H away from its neighbour:
C1–H14 1.09 1.09 0.00
C1–H15 1.09 1.09 0.00
C1–H16 1.09 1.09 0.01
C7–H17 1.08 1.08 -0.02
C7–H18 1.09 1.09 -0.02
C8–H19 1.09 1.09 -0.03
C8–H20 1.42 1.10 -4.46
O12–H21 0.96 0.96 -0.01
O13–H22 0.96 0.96 0.00

## C=CC[C@H](O)/C=C/C(=O)c1ccc(C)cc1

Energy above the relaxed shape: 2.50 eV

atom x y z Fx Fy Fz
C1 -4.95 1.60 -3.77 -2.81 1.93 -8.47
C2 -4.23 1.48 -2.81 -3.60 -4.46 12.25
C3 -2.98 1.57 -2.23 3.92 1.11 -0.72
C4 -2.23 0.25 -2.06 -0.17 -0.23 0.04
O5 -2.80 -0.56 -1.05 0.09 0.04 -0.09
C6 -0.80 0.51 -1.71 0.01 0.07 0.01
C7 -0.20 0.10 -0.60 -0.03 0.00 -0.03
C8 1.22 0.46 -0.34 0.06 -0.01 0.02
O9 1.81 1.25 -1.05 -0.03 -0.01 0.00
C10 1.91 -0.15 0.83 -0.04 0.00 -0.03
C11 3.12 0.40 1.25 0.04 0.03 0.00
C12 3.81 -0.13 2.32 -0.02 -0.02 0.01
C13 3.32 -1.24 3.01 0.02 0.02 -0.01
C14 4.08 -1.83 4.16 0.02 0.01 0.00
C15 2.11 -1.79 2.59 0.00 0.02 -0.03
C16 1.41 -1.25 1.52 -0.01 -0.02 0.02
H17 -6.00 1.42 -3.98 0.21 -0.12 0.48
H18 -4.35 2.00 -4.58 -0.45 0.31 -1.22
H19 -5.06 0.99 -1.78 2.02 1.03 -2.30
H20 -2.49 2.15 -3.02 1.35 0.27 0.16
H21 -2.89 2.13 -1.30 -0.49 -0.02 -0.16
H22 -2.26 -0.28 -3.02 0.02 0.01 0.00
H23 -3.66 -0.85 -1.36 -0.08 0.07 0.02
H24 -0.23 1.11 -2.42 -0.01 -0.01 0.01
H25 -0.75 -0.50 0.12 -0.01 0.00 0.01
H26 3.51 1.26 0.70 0.00 -0.01 0.00
H27 4.75 0.32 2.64 0.00 0.00 0.00
H28 4.91 -2.44 3.79 -0.01 0.01 0.00
H29 4.51 -1.05 4.79 -0.01 -0.01 -0.01
H30 3.45 -2.46 4.78 -0.01 -0.01 0.01
H31 1.71 -2.65 3.11 -0.01 -0.02 0.01
H32 0.48 -1.71 1.22 0.01 0.01 0.01

Bond to hydrogen, length, relaxed length, force on H away from its neighbour:
C1–H17 1.09 1.09 -0.28
C1–H18 1.08 1.08 0.78
C2–H19 1.41 1.09 -3.23
C3–H20 1.10 1.10 0.63
C3–H21 1.09 1.09 -0.19
C4–H22 1.10 1.10 -0.01
O5–H23 0.96 0.96 0.04
C6–H24 1.09 1.09 -0.02
C7–H25 1.09 1.09 0.01
C11–H26 1.09 1.09 -0.01
C12–H27 1.09 1.09 0.00
C14–H28 1.09 1.09 -0.01
C14–H29 1.09 1.09 -0.02
C14–H30 1.09 1.09 0.02
C15–H31 1.08 1.08 0.02
C16–H32 1.08 1.08 -0.02